Calculated conformers (isolated molecules, atoms numbered as in the SMILES, hydrogens last, ±0.1 kcal/mol)

COC(=O)[C@@H](C)CC(N)=O

{"conformer": "1", "shape": "C1-O2-C3-O4 1°; O2-C3-C5-C6 74°; C3-C5-C7-C8 72°; C5-C7-C8-N9 -93°; C7-C8-N9-H20 16°; hydrogen bond N9-H···O4 2.20 Å", "relative_energy_kcal_per_mol": 0.00}
{"conformer": "2", "shape": "C1-O2-C3-O4 1°; O2-C3-C5-C6 63°; C3-C5-C7-C8 -84°; C5-C7-C8-N9 78°; C7-C8-N9-H20 -175°; hydrogen bond N9-H···O4 2.04 Å", "relative_energy_kcal_per_mol": 0.16}
{"conformer": "3", "shape": "C1-O2-C3-O4 0°; O2-C3-C5-C6 69°; C3-C5-C7-C8 63°; C5-C7-C8-N9 -140°; C7-C8-N9-H20 25°", "relative_energy_kcal_per_mol": 0.41}
{"conformer": "4", "shape": "C1-O2-C3-O4 1°; O2-C3-C5-C6 71°; C3-C5-C7-C8 170°; C5-C7-C8-N9 152°; C7-C8-N9-H20 172°", "relative_energy_kcal_per_mol": 1.30}
{"conformer": "5", "shape": "C1-O2-C3-O4 -5°; O2-C3-C5-C6 -167°; C3-C5-C7-C8 -59°; C5-C7-C8-N9 -161°; C7-C8-N9-H20 -172°", "relative_energy_kcal_per_mol": 1.98}

COC(=O)[C@@H](C)CN(C)C

{"conformer": "1", "shape": "C1-O2-C3-O4 -3°; O2-C3-C5-C6 126°; C3-C5-C7-N8 54°; C5-C7-N8-C9 -167°", "relative_energy_kcal_per_mol": 0.00}
{"conformer": "2", "shape": "C1-O2-C3-O4 1°; O2-C3-C5-C6 76°; C3-C5-C7-N8 -179°; C5-C7-N8-C9 -69°", "relative_energy_kcal_per_mol": 1.04}
{"conformer": "3", "shape": "C1-O2-C3-O4 -1°; O2-C3-C5-C6 153°; C3-C5-C7-N8 -180°; C5-C7-N8-C9 -69°", "relative_energy_kcal_per_mol": 1.15}
{"conformer": "4", "shape": "C1-O2-C3-O4 0°; O2-C3-C5-C6 98°; C3-C5-C7-N8 84°; C5-C7-N8-C9 -65°", "relative_energy_kcal_per_mol": 1.41}
{"conformer": "5", "shape": "C1-O2-C3-O4 0°; O2-C3-C5-C6 -44°; C3-C5-C7-N8 179°; C5-C7-N8-C9 170°", "relative_energy_kcal_per_mol": 1.77}

COC(=O)[C@@H](C)CSC

{"conformer": "1", "shape": "C1-O2-C3-O4 -2°; O2-C3-C5-C6 118°; C3-C5-C7-S8 58°; C5-C7-S8-C9 67°", "relative_energy_kcal_per_mol": 0.00}
{"conformer": "2", "shape": "C1-O2-C3-O4 4°; O2-C3-C5-C6 -64°; C3-C5-C7-S8 47°; C5-C7-S8-C9 58°", "relative_energy_kcal_per_mol": 0.22}
{"conformer": "3", "shape": "C1-O2-C3-O4 0°; O2-C3-C5-C6 108°; C3-C5-C7-S8 76°; C5-C7-S8-C9 -72°", "relative_energy_kcal_per_mol": 0.55}
{"conformer": "4", "shape": "C1-O2-C3-O4 1°; O2-C3-C5-C6 80°; C3-C5-C7-S8 173°; C5-C7-S8-C9 -72°", "relative_energy_kcal_per_mol": 0.67}
{"conformer": "5", "shape": "C1-O2-C3-O4 -1°; O2-C3-C5-C6 153°; C3-C5-C7-S8 174°; C5-C7-S8-C9 -71°", "relative_energy_kcal_per_mol": 0.69}

COC(=O)[C@@H](C)Cc1ccccc1

{"conformer": "1", "shape": "C1-O2-C3-O4 -1°; O2-C3-C5-C6 118°; C3-C5-C7-C8 60°; C5-C7-C8-C9 -95°", "relative_energy_kcal_per_mol": 0.00}
{"conformer": "2", "shape": "C1-O2-C3-O4 -2°; O2-C3-C5-C6 150°; C3-C5-C7-C8 172°; C5-C7-C8-C9 102°", "relative_energy_kcal_per_mol": 0.77}
{"conformer": "3", "shape": "C1-O2-C3-O4 2°; O2-C3-C5-C6 84°; C3-C5-C7-C8 174°; C5-C7-C8-C9 104°", "relative_energy_kcal_per_mol": 0.86}
{"conformer": "4", "shape": "C1-O2-C3-O4 -1°; O2-C3-C5-C6 176°; C3-C5-C7-C8 -61°; C5-C7-C8-C9 85°", "relative_energy_kcal_per_mol": 0.91}
{"conformer": "5", "shape": "C1-O2-C3-O4 1°; O2-C3-C5-C6 -73°; C3-C5-C7-C8 57°; C5-C7-C8-C9 77°", "relative_energy_kcal_per_mol": 1.00}

COC(=O)C[C@@H](C)C(C)(C)C

{"conformer": "1", "shape": "C1-O2-C3-O4 1°; O2-C3-C5-C6 -158°; C3-C5-C6-C7 70°; C5-C6-C8-C9 -177°", "relative_energy_kcal_per_mol": 0.00}
{"conformer": "2", "shape": "C1-O2-C3-O4 0°; O2-C3-C5-C6 147°; C3-C5-C6-C7 150°; C5-C6-C8-C9 50°", "relative_energy_kcal_per_mol": 0.32}
{"conformer": "3", "shape": "C1-O2-C3-O4 0°; O2-C3-C5-C6 61°; C3-C5-C6-C7 61°; C5-C6-C8-C9 -58°", "relative_energy_kcal_per_mol": 0.47}
{"conformer": "4", "shape": "C1-O2-C3-O4 -1°; O2-C3-C5-C6 -113°; C3-C5-C6-C7 -66°; C5-C6-C8-C9 47°", "relative_energy_kcal_per_mol": 1.48}